Computed electron affinities of radicals (isolated molecules, 298.15 K, machine-learned potential, ±2 kJ/mol)

| radical | anion | electron affinity (kJ/mol) |
| --- | --- | --- |
| C=C(C)CC([O])OC | C=C(C)CC([O-])OC | 247 |
| C=CCC([O])(CC#CC)OC | C=CCC([O-])(CC#CC)OC | 257 |
| C=CC([O])(CN)OC | C=CC([O-])(CN)OC | 262 |
| C=CCC([O])(COc1ccccc1)OC | C=CCC([O-])(COc1ccccc1)OC | 279 |